Calculated positions (Å) and forces (eV/Å, ±0.009), a distorted molecule. Atoms in the order of the SMILES, hydrogens last

C/C(=C\C#N)c1ccc(F)cc1

Energy above the relaxed shape: 0.998 eV

20
positions, forces
C 2.068 1.233 0.011 0.744 -1.634 -2.147
C 0.714 0.984 0.418 -3.736 1.081 3.095
C 0.087 1.763 1.411 3.047 0.379 -2.159
C 0.769 2.964 1.916 -0.562 -1.017 0.232
N 1.316 3.857 2.424 -0.222 -0.266 -0.396
C -0.097 -0.157 -0.090 -1.287 0.704 0.276
C -1.510 -0.069 -0.155 -1.019 -2.299 -1.610
C -2.308 -1.224 -0.750 4.934 3.754 2.778
C -1.560 -2.321 -1.035 -1.750 -0.365 -0.731
F -2.320 -3.350 -1.521 1.135 -0.139 0.134
C -0.176 -2.399 -0.941 -0.717 -2.547 -1.145
C 0.524 -1.344 -0.479 0.943 1.140 0.191
H 2.673 0.363 0.327 0.257 0.796 0.086
H 2.084 1.198 -1.094 0.179 -0.015 0.305
H 2.413 2.192 0.280 0.692 0.737 0.752
H -0.897 1.574 1.721 -0.931 -0.150 0.518
H -2.070 0.828 0.138 0.441 -0.428 -0.231
H -3.323 -1.118 -0.750 -2.365 -0.195 -0.362
H 0.250 -3.351 -1.319 0.023 0.879 0.528
H 1.598 -1.344 -0.417 0.194 -0.415 -0.111